Bond dissociation enthalpies (computed, gas phase, 298.15 K, from a machine-learned potential, ±0.5 kcal/mol):

**C=Cc1cocc1SC**

bond,radicals formed,bond dissociation enthalpy (kcal/mol)
C-C,[CH]=C + CSc1[c]coc1,124.3
C-S,C=Cc1[c]coc1 + C[S],92.5
C-S,C=Cc1cocc1[S] + [CH3],65.1
C-H,[CH]=Cc1cocc1SC + [H],111.1
C-H,C=[C]c1cocc1SC + [H],104.6
C-H,C=Cc1[c]occ1SC + [H],119.3
C-H,C=Cc1co[c]c1SC + [H],120.6
C-H,[CH2]Sc1cocc1C=C + [H],95.1

**CC(=O)c1ccoc1**

bond,radicals formed,bond dissociation enthalpy (kcal/mol)
C-C,[CH3] + O=[C]c1ccoc1,85.4
C-C,C[C]=O + [c]1ccoc1,105.7
C-H,[CH2]C(=O)c1ccoc1 + [H],96.6
C-H,CC(=O)c1[c]coc1 + [H],120.7
C-H,CC(=O)c1c[c]oc1 + [H],120.3
C-H,CC(=O)c1[c]occ1 + [H],119.5